Electron affinities of radicals (calculated, gas phase, 298.15 K, ±0.02 eV):

radical,anion,electron affinity (eV)
CCC1CCN([N]C(C)=O)C1,CCC1CCN([N-]C(C)=O)C1,1.679
[CH2]C(=O)NN1CCC(CC)C1,[CH2-]C(=O)NN1CCC(CC)C1,1.697
[CH2]C(=O)ON1CCC(CC)C1,[CH2-]C(=O)ON1CCC(CC)C1,1.750